Reaction enthalpies from bond strengths, computed (isolated molecules, 298.15 K, bond dissociation enthalpies in kJ/mol, ±2 kJ/mol)

CCCS(=O)(=O)NCC(=O)OC + O -> CO + CCCS(=O)(=O)NCC(=O)O; broken C-O in CCCS(=O)(=O)NCC(=O)OC 376, O-H in O 496; formed C-O in CO 384, O-H in CCCS(=O)(=O)NCC(=O)O 466; ΔH 872 - 850 = 22 kJ/mol